Enthalpies of isomers (calculated, gas phase, 298.15 K):

C13H13FO2 (±1.1 kJ/mol)

isomer: ΔH relative to the lowest isomer listed (kJ/mol)
- O=C(O)[C@@H]1C=CCC[C@H]1c1ccc(F)cc1: 0
- O=C(O)[C@@H]1C=CCC[C@@H]1c1ccc(F)cc1: 5

C10H15P (±0.9 kJ/mol)

- CC#C/C=C\[C@@H]1C[C@H]1P(C)C: 0
- CC#C/C=C/[C@@H]1C[C@H]1P(C)C: 3
- CC#C/C=C\[C@@H]1C[C@@H]1P(C)C: 4
- CC#C/C=C/[C@@H]1C[C@@H]1P(C)C: 6

C9H15NO (±2 kJ/mol)

- NC(=O)[C@]12CCC[C@H]1CCC2: 0
- CC(=O)N1CC[C@@H]2CCC[C@@H]21: 31
- CC(C)[C@@H](O)Cc1cc[nH]c1: 93
- CC(=O)N[C@H]1[C@@H]2CCCC[C@@H]21: 107
- C1NC[C@@]23CC[C@@H]2CC[C@H]3O1: 183
- C#C[C@@]1(O)CC[C@H](N(C)C)C1: 302